## Computed enthalpies of isomers (gas phase, 298.15 K)

### C6H6O3S (±1.9 kJ/mol)

| isomer | enthalpy above the lowest of these (kJ/mol) |
| --- | --- |
| O=C(O)c1cscc1CO | 0.0 |
| COC(=O)c1cscc1O | 24.1 |

### C7H4F2N4 (±2 kJ/mol)

| isomer | enthalpy above the lowest of these (kJ/mol) |
| --- | --- |
| FC(F)c1cnc2cnncc2n1 | 0.0 |
| FC(F)c1nnnc2cnccc12 | 62.8 |

### C14H22 (±1 kJ/mol)

| isomer | enthalpy above the lowest of these (kJ/mol) |
| --- | --- |
| C=C[C@H](C#CC)C[C@@H](C=C)C(C)(C)C | 0.0 |
| C=C[C@H](C#CC)C[C@H](C=C)C(C)(C)C | 8.6 |

### C13H17ClN4O2S (±1.3 kJ/mol)

| isomer | enthalpy above the lowest of these (kJ/mol) |
| --- | --- |
| O=C(N[C@H]1N[C@@H]2[C@H]3CCC[C@H]3N[C@@H]2CO1)c1cc(Cl)sn1 | 0.0 |
| O=C(N[C@H]1N[C@H]2[C@H]3CCC[C@H]3N[C@@H]2CO1)c1cc(Cl)sn1 | 19.5 |
| O=C(N[C@H]1N[C@@H]2[C@H]3CCC[C@H]3N[C@H]2CO1)c1cc(Cl)sn1 | 25.2 |
| O=C(N[C@H]1N[C@H]2[C@@H]3CCC[C@H]3N[C@H]2CO1)c1cc(Cl)sn1 | 52.8 |

### C10H12F3NO (±3 kJ/mol)

| isomer | enthalpy above the lowest of these (kJ/mol) |
| --- | --- |
| Cc1ccc(C[C@](N)(O)C(F)(F)F)cc1 | 0.0 |
| Nc1ccc(C[C@H](CO)C(F)(F)F)cc1 | 20.7 |
| NC[C@H](CC(F)(F)F)Oc1ccccc1 | 61.9 |

### C5H11NOSi (±1.5 kJ/mol)

| isomer | enthalpy above the lowest of these (kJ/mol) |
| --- | --- |
| C=CC[SiH2]NC(C)=O | 0.0 |
| CC(C)[SiH2]OCC#N | 34.3 |
| C=CCN(C=O)C[SiH3] | 170.4 |
| C=C[C@H]([SiH3])OC(C)=N | 193.0 |
| CC(=O)C[C@H]1N[C@@H]1[SiH3] | 212.2 |
| C=C[C@H](O)N/C=C/[SiH3] | 214.6 |